Calculated positions (Å), molecules relaxed and distorted. Atoms in the order of the SMILES, hydrogens last

**C=C[C@H](OC(=O)CC=O)S(C)(=O)=O**

173.3 kcal/mol higher:
atom x y z
C1 -0.521 2.138 -0.879
C2 0.463 1.537 -1.028
C3 0.810 0.133 -0.739
O4 -0.323 -0.420 -0.352
C5 -1.086 -1.374 -0.762
O6 -1.067 -1.605 -1.841
C7 -1.869 -1.936 0.270
C8 -3.022 -0.955 0.793
O9 -3.013 0.200 0.266
S10 2.367 -0.118 -0.109
C11 2.119 0.840 1.607
O12 3.418 0.618 -0.616
O13 2.534 -1.383 0.333
H14 -0.579 3.291 -1.113
H15 -1.497 1.748 -0.386
H16 1.161 2.054 -1.728
H17 0.970 -0.675 -1.901
H18 -2.402 -2.753 0.048
H19 -1.305 -2.304 1.095
H20 -3.837 -1.446 1.373
H21 1.410 0.293 1.955
H22 2.950 0.646 2.063
H23 1.804 1.960 1.396

Relaxed:
atom x y z
C1 -0.586 2.189 -0.815
C2 0.535 1.567 -1.175
C3 0.814 0.130 -0.882
O4 -0.178 -0.472 -0.068
C5 -0.996 -1.360 -0.682
O6 -0.968 -1.607 -1.853
C7 -1.930 -1.980 0.317
C8 -3.022 -1.036 0.761
O9 -3.134 0.101 0.382
S10 2.383 -0.097 -0.015
C11 2.158 0.774 1.502
O12 3.372 0.584 -0.799
O13 2.515 -1.491 0.277
H14 -0.734 3.227 -1.075
H15 -1.376 1.679 -0.284
H16 1.316 2.074 -1.724
H17 0.952 -0.446 -1.800
H18 -2.393 -2.859 -0.130
H19 -1.378 -2.302 1.202
H20 -3.741 -1.470 1.476
H21 1.327 0.327 2.041
H22 3.087 0.643 2.051
H23 1.978 1.823 1.290

**c1cc([C@H]2CC[C@@H]2C2CCC2)ccn1**

57.7 kcal/mol higher:
atom x y z
C1 -0.559 -1.912 -3.089
C2 -0.414 -1.785 -1.715
C3 -1.176 -0.840 -1.027
C4 -1.042 -0.638 0.446
C5 -1.092 -1.843 1.418
C6 -0.028 -1.133 2.282
C7 0.354 -0.299 1.038
C8 0.731 1.146 1.182
C9 1.068 1.955 -0.093
C10 2.164 2.683 0.714
C11 2.134 1.512 1.720
C12 -2.055 -0.074 -1.789
C13 -2.129 -0.274 -3.162
N14 -1.179 -1.444 -4.022
H15 0.030 -2.639 -3.633
H16 0.292 -2.418 -1.193
H17 -1.753 0.123 0.775
H18 -0.686 -2.737 0.947
H19 -2.052 -2.081 1.868
H20 -0.492 -0.500 3.039
H21 0.743 -1.741 2.748
H22 1.121 -0.828 0.462
H23 -0.035 1.671 1.762
H24 0.278 2.550 -0.549
H25 1.502 1.304 -0.854
H26 3.105 2.901 0.213
H27 1.780 3.597 1.164
H28 2.858 0.742 1.449
H29 2.236 1.739 2.780
H30 -2.677 0.676 -1.318
H31 -2.808 0.318 -3.762

Relaxed:
atom x y z
C1 -0.559 -1.912 -3.089
C2 -0.414 -1.785 -1.715
C3 -1.176 -0.840 -1.027
C4 -1.042 -0.638 0.446
C5 -1.092 -1.843 1.418
C6 -0.028 -1.133 2.282
C7 0.354 -0.299 1.038
C8 0.731 1.146 1.182
C9 1.068 1.955 -0.093
C10 2.164 2.683 0.714
C11 2.134 1.512 1.720
C12 -2.055 -0.074 -1.789
C13 -2.129 -0.274 -3.162
N14 -1.399 -1.174 -3.823
H15 0.030 -2.639 -3.633
H16 0.292 -2.418 -1.193
H17 -1.753 0.123 0.775
H18 -0.686 -2.737 0.947
H19 -2.052 -2.081 1.868
H20 -0.492 -0.500 3.039
H21 0.743 -1.741 2.748
H22 1.121 -0.828 0.462
H23 -0.035 1.671 1.762
H24 0.278 2.550 -0.549
H25 1.502 1.304 -0.854
H26 3.105 2.901 0.213
H27 1.780 3.597 1.164
H28 2.858 0.742 1.449
H29 2.236 1.739 2.780
H30 -2.677 0.676 -1.318
H31 -2.808 0.318 -3.762

**CO[C@H]1CC[C@H](C(C)=O)C1=O**

Relaxed:
atom x y z
C1 1.358 2.670 1.186
O2 1.046 1.340 1.568
C3 1.285 0.395 0.536
C4 1.093 -0.988 1.116
C5 -0.432 -1.148 1.202
C6 -0.953 -0.496 -0.078
C7 -1.093 -1.480 -1.240
C8 -1.885 -0.993 -2.418
O9 -0.575 -2.572 -1.197
C10 0.131 0.522 -0.464
O11 0.071 1.307 -1.378
H12 2.408 2.747 0.891
H13 1.181 3.290 2.059
H14 0.734 3.012 0.359
H15 2.253 0.574 0.061
H16 1.498 -1.728 0.425
H17 1.592 -1.088 2.077
H18 -0.728 -2.192 1.266
H19 -0.813 -0.614 2.070
H20 -1.898 0.038 0.034
H21 -2.931 -0.897 -2.125
H22 -1.798 -1.695 -3.242
H23 -1.539 -0.002 -2.710

10.8 kcal/mol higher:
atom x y z
C1 1.334 2.648 1.168
O2 1.040 1.340 1.570
C3 1.305 0.383 0.541
C4 1.093 -0.982 1.121
C5 -0.458 -1.117 1.194
C6 -0.943 -0.495 -0.105
C7 -1.101 -1.490 -1.213
C8 -1.909 -1.016 -2.425
O9 -0.584 -2.555 -1.188
C10 0.118 0.522 -0.478
O11 0.105 1.265 -1.342
H12 2.436 2.765 0.896
H13 1.191 3.306 2.066
H14 0.728 3.011 0.371
H15 2.265 0.586 0.058
H16 1.534 -1.753 0.441
H17 1.626 -1.076 2.082
H18 -0.755 -2.185 1.259
H19 -0.835 -0.642 2.086
H20 -1.885 0.020 0.049
H21 -2.963 -0.905 -2.122
H22 -1.774 -1.714 -3.242
H23 -1.547 0.010 -2.681

**N#CC[SiH2]Cc1ccc(F)cc1**

Relaxed:
atom x y z
N1 3.563 0.624 0.093
C2 2.894 -0.308 0.249
C3 1.995 -1.422 0.492
Si4 0.827 -1.029 1.932
C5 0.002 0.618 1.600
C6 -0.649 0.622 0.242
C7 -0.002 1.191 -0.857
C8 -0.576 1.158 -2.123
C9 -1.805 0.546 -2.278
F10 -2.367 0.513 -3.497
C11 -2.476 -0.030 -1.216
C12 -1.887 0.010 0.042
H13 1.405 -1.605 -0.407
H14 2.572 -2.321 0.708
H15 1.611 -1.005 3.182
H16 -0.173 -2.112 1.990
H17 -0.730 0.813 2.385
H18 0.759 1.400 1.662
H19 0.960 1.668 -0.723
H20 -0.084 1.603 -2.978
H21 -3.437 -0.495 -1.378
H22 -2.404 -0.439 0.881

10.2 kcal/mol higher:
atom x y z
N1 3.574 0.644 0.111
C2 2.870 -0.304 0.223
C3 1.993 -1.414 0.442
Si4 0.833 -1.003 1.940
C5 -0.008 0.618 1.586
C6 -0.648 0.638 0.221
C7 0.007 1.219 -0.823
C8 -0.587 1.189 -2.078
C9 -1.819 0.553 -2.295
F10 -2.375 0.494 -3.507
C11 -2.475 -0.026 -1.200
C12 -1.838 0.048 0.049
H13 1.397 -1.592 -0.443
H14 2.563 -2.337 0.733
H15 1.614 -1.026 3.174
H16 -0.193 -2.108 1.946
H17 -0.742 0.807 2.381
H18 0.767 1.395 1.642
H19 0.948 1.643 -0.697
H20 -0.038 1.565 -2.974
H21 -3.393 -0.477 -1.393
H22 -2.401 -0.465 0.866